Reaction enthalpies from bond strengths, calculated (gas phase, 298.15 K, bond dissociation enthalpies in kJ/mol, ±3 kJ/mol)

N#Cc1ccc(C2CN2CN)cc1 + OO (hydrogen peroxide) → NCN1CC1O + N#Cc1ccc(O)cc1
Broken: C-C in N#Cc1ccc(C2CN2CN)cc1 466, O-O in OO (hydrogen peroxide) 210
Formed: C-O in NCN1CC1O 432, C-O in N#Cc1ccc(O)cc1 471
ΔH = 676 - 903 = -227 kJ/mol